Reaction enthalpies from bond strengths (calculated, gas phase, 298.15 K, bond dissociation enthalpies in kJ/mol, ±2 kJ/mol)

CC(=O)C(C)C + chloromethane (CCl) -> CC(=O)C(C)(C)C + hydrogen chloride (Cl)
Broken: C-H in CC(=O)C(C)C 367.9, C-Cl in chloromethane (CCl) 349.7
Formed: C-C in CC(=O)C(C)(C)C 324.6, H-Cl in hydrogen chloride (Cl) 431.1
ΔH = 717.6 - 755.7 = -38.1 kJ/mol

CCc1cccc(S(=O)(=O)NCC(C)=O)c1 + hydrogen sulfide (S) -> CCc1cccc(S(=O)(=O)NCS)c1 + acetaldehyde (CC=O)
Broken: C-C in CCc1cccc(S(=O)(=O)NCC(C)=O)c1 336.9, S-H in hydrogen sulfide (S) 380.5
Formed: C-S in CCc1cccc(S(=O)(=O)NCS)c1 290.4, C-H in acetaldehyde (CC=O) 372.9
ΔH = 717.4 - 663.3 = 54.1 kJ/mol